## Conformers, computed (isolated molecules, atoms numbered as in the SMILES, hydrogens last, ±0.1 kcal/mol)

### CC(C)(C)COC(=N)CCCO

conformer: shape | relative energy (kcal/mol)
1: C1-C2-C5-O6 -58°; C2-C5-O6-C7 -177°; C5-O6-C7-N8 0°; O6-C7-C9-C10 -83°; C7-C9-C10-C11 55° | 0.00
2: C1-C2-C5-O6 -179°; C2-C5-O6-C7 179°; C5-O6-C7-N8 -1°; O6-C7-C9-C10 166°; C7-C9-C10-C11 69°; hydrogen bond O12-H···N8 1.88 Å | 1.04
3: C1-C2-C5-O6 60°; C2-C5-O6-C7 -179°; C5-O6-C7-N8 -1°; O6-C7-C9-C10 -64°; C7-C9-C10-C11 -178° | 1.85
4: C1-C2-C5-O6 62°; C2-C5-O6-C7 178°; C5-O6-C7-N8 2°; O6-C7-C9-C10 98°; C7-C9-C10-C11 -61° | 1.90
5: C1-C2-C5-O6 -179°; C2-C5-O6-C7 -106°; C5-O6-C7-N8 -1°; O6-C7-C9-C10 73°; C7-C9-C10-C11 59° | 1.96

### CC(C)(C)COC(=N)CCl

1: C1-C2-C5-O6 -61°; C2-C5-O6-C7 180°; C5-O6-C7-N8 0°; O6-C7-C9-Cl10 -180° | 0.00
2: C1-C2-C5-O6 -60°; C2-C5-O6-C7 -108°; C5-O6-C7-N8 0°; O6-C7-C9-Cl10 180° | 0.96

### CC(C)(C)COC(=N)C[N+](=O)[O-]

1: C1-C2-C5-O6 -61°; C2-C5-O6-C7 178°; C5-O6-C7-N8 -2°; O6-C7-C9-N10 156°; C7-C9-N10-O11 68°; hydrogen bond N8-H···O11 2.22 Å | 0.00
2: C1-C2-C5-O6 -180°; C2-C5-O6-C7 176°; C5-O6-C7-N8 5°; O6-C7-C9-N10 54°; C7-C9-N10-O11 55° | 0.59
3: C1-C2-C5-O6 61°; C2-C5-O6-C7 -173°; C5-O6-C7-N8 -6°; O6-C7-C9-N10 -50°; C7-C9-N10-O11 -50° | 1.19
4: C1-C2-C5-O6 180°; C2-C5-O6-C7 -175°; C5-O6-C7-N8 -3°; O6-C7-C9-N10 -94°; C7-C9-N10-O11 -79° | 1.33

### CC(C)CC(=N)OCCCO

1: C1-C2-C4-C5 64°; C2-C4-C5-N6 76°; C4-C5-O7-C8 -176°; C5-O7-C8-C9 -97°; O7-C8-C9-C10 68°; hydrogen bond O11-H···N6 1.96 Å | 0.00
2: C1-C2-C4-C5 178°; C2-C4-C5-N6 116°; C4-C5-O7-C8 177°; C5-O7-C8-C9 -81°; O7-C8-C9-C10 -60° | 3.30
3: C1-C2-C4-C5 62°; C2-C4-C5-N6 -109°; C4-C5-O7-C8 -177°; C5-O7-C8-C9 81°; O7-C8-C9-C10 46° | 3.41
4: C1-C2-C4-C5 -59°; C2-C4-C5-N6 -89°; C4-C5-O7-C8 -178°; C5-O7-C8-C9 179°; O7-C8-C9-C10 59° | 3.59
5: C1-C2-C4-C5 -59°; C2-C4-C5-N6 118°; C4-C5-O7-C8 178°; C5-O7-C8-C9 82°; O7-C8-C9-C10 59° | 3.70

### CC(C)CC(=N)OCCl

1: C1-C2-C4-C5 -62°; C2-C4-C5-N6 -89°; C4-C5-O7-C8 -174°; C5-O7-C8-Cl9 83° | 0.00
2: C1-C2-C4-C5 -178°; C2-C4-C5-N6 74°; C4-C5-O7-C8 -179°; C5-O7-C8-Cl9 84° | 0.32
3: C1-C2-C4-C5 60°; C2-C4-C5-N6 -119°; C4-C5-O7-C8 -179°; C5-O7-C8-Cl9 179° | 0.47
4: C1-C2-C4-C5 64°; C2-C4-C5-N6 -90°; C4-C5-O7-C8 -177°; C5-O7-C8-Cl9 177° | 1.59
5: C1-C2-C4-C5 60°; C2-C4-C5-N6 -118°; C4-C5-O7-C8 -173°; C5-O7-C8-Cl9 -78° | 1.80

### CC(C)CC(=N)OC[N+](=O)[O-]

1: C1-C2-C4-C5 -174°; C2-C4-C5-N6 -105°; C4-C5-O7-C8 -173°; C5-O7-C8-N9 79°; O7-C8-N9-O10 3° | 0.00
2: C1-C2-C4-C5 -169°; C2-C4-C5-N6 16°; C4-C5-O7-C8 -174°; C5-O7-C8-N9 77°; O7-C8-N9-O10 -176° | 0.98
3: C1-C2-C4-C5 -172°; C2-C4-C5-N6 76°; C4-C5-O7-C8 -179°; C5-O7-C8-N9 -78°; O7-C8-N9-O10 174° | 1.03
4: C1-C2-C4-C5 -60°; C2-C4-C5-N6 -77°; C4-C5-O7-C8 179°; C5-O7-C8-N9 -78°; O7-C8-N9-O10 -5° | 1.61